# Isomers of C13H20F2N4O3S, computed (isolated molecules, 298.15 K, from a machine-learned potential, ±0.3 kcal/mol)

isomer: ΔH relative to the lowest isomer listed (kcal/mol)
CC(C)(Cc1nc(S)cnc1[C@@](/C=N\O)(CO)NO)CC(F)F: 0.0
CC(C)(Cc1nc(S)cnc1[C@@](/C=N/O)(CO)NO)CC(F)F: 0.9